## Proton affinities of O=[N+]([O-])C1CCC(S)C1, calculated (isolated molecules, 298.15 K, from a machine-learned potential, ±0.5 kcal/mol)

ion formed	atom	proton affinity (kcal/mol)
O=[N+]([O-])C1CCC([SH2+])C1	S	194.8